**Calculated conformers of C=C(SC)c1ccc(NC(C)=O)c(NO)c1 (isolated molecules, atoms numbered as in the SMILES, hydrogens last, from a machine-learned potential, ±0.1 kcal/mol)**

conformer,shape,ΔE (kcal/mol)
1,C1-C2-S3-C4 5°; C1-C2-C5-C6 40°; C7-C8-N9-C10 1°; C8-N9-C10-C11 -177°; C8-C13-N14-O15 73°,0.00
2,C1-C2-S3-C4 131°; C1-C2-C5-C6 -40°; C7-C8-N9-C10 -1°; C8-N9-C10-C11 178°; C8-C13-N14-O15 71°; hydrogen bond N9-H···O15 2.26 Å,0.58
3,C1-C2-S3-C4 134°; C1-C2-C5-C6 139°; C7-C8-N9-C10 -13°; C8-N9-C10-C11 174°; C8-C13-N14-O15 177°,1.12
4,C1-C2-S3-C4 133°; C1-C2-C5-C6 140°; C7-C8-N9-C10 -17°; C8-N9-C10-C11 179°; C8-C13-N14-O15 179°,1.17
5,C1-C2-S3-C4 134°; C1-C2-C5-C6 139°; C7-C8-N9-C10 18°; C8-N9-C10-C11 -180°; C8-C13-N14-O15 -65°; hydrogen bond N9-H···O15 2.09 Å,1.63